## Bond dissociation enthalpies of CC(=O)Oc1cccc(C=CC[N+](=O)[O-])c1, calculated (isolated molecules, 298.15 K, from a machine-learned potential, ±3 kJ/mol)

bond	radicals formed	bond dissociation enthalpy (kJ/mol)
C-C	CC(=O)Oc1c[c]ccc1 + [CH]=CC[N+](=O)[O-]	492.7
C-H	CC(=O)Oc1[c]ccc(C=CC[N+](=O)[O-])c1 + [H]	477.8
C-H	CC(=O)Oc1cc[c]c(C=CC[N+](=O)[O-])c1 + [H]	473.3
C-H	CC(=O)Oc1c[c]cc(C=CC[N+](=O)[O-])c1 + [H]	473.1
C-H	CC(=O)Oc1[c]c(C=CC[N+](=O)[O-])ccc1 + [H]	472.1
C-H	CC(=O)Oc1cccc(C=[C]C[N+](=O)[O-])c1 + [H]	460.9
C-H	CC(=O)Oc1cccc([C]=CC[N+](=O)[O-])c1 + [H]	438.8
C-C	[CH]=Cc1cccc(OC(C)=O)c1 + [CH2][N+](=O)[O-]	422.7
C-O	CC([O])=O + O=[N+]([O-])CC=Cc1c[c]ccc1	419.0
C-H	[CH2]C(=O)Oc1cccc(C=CC[N+](=O)[O-])c1 + [H]	412.6
C-C	[CH3] + O=[C]Oc1cccc(C=CC[N+](=O)[O-])c1	391.6
C-H	CC(=O)Oc1cccc(C=C[CH][N+](=O)[O-])c1 + [H]	331.6
C-O	C[C]=O + [O]c1cccc(C=CC[N+](=O)[O-])c1	321.4
C-N	[CH2]C=Cc1cccc(OC(C)=O)c1 + O=[N+][O-]	174.6